# Computed bonds broken and formed (isolated molecules, 298.15 K, bond dissociation enthalpies in kJ/mol, ±2 kJ/mol)

NCOc1ccccc1 + hydrogen ([H][H]) -> methylamine (CN) + phenol (Oc1ccccc1): ΔH -47.0 kJ/mol
  broken: C-O in NCOc1ccccc1 272.0, H-H in hydrogen ([H][H]) 435.4
  formed: C-H in methylamine (CN) 387.8, O-H in phenol (Oc1ccccc1) 366.6